**Calculated effects of one substituent (gas phase, 298.15 K, from a machine-learned potential, ±2 kJ/mol)**

**Bond dissociation enthalpy**

substituent: molecule, product, bond dissociation enthalpy (kJ/mol)
- hydroxy: CSc1ccc2ccc(O)nc2c1, CSc1c[c]c2ccc(O)nc2c1 + [H], 472
- mercapto: CSc1ccc2ccc(S)nc2c1, CSc1c[c]c2ccc(S)nc2c1 + [H], 472
- acetyl: CSc1ccc2ccc(C(C)=O)nc2c1, CSc1c[c]c2ccc(C(C)=O)nc2c1 + [H], 473
- acetamido: CSc1ccc2ccc(NC(C)=O)nc2c1, CSc1c[c]c2ccc(NC(C)=O)nc2c1 + [H], 472
- chloro: CSc1ccc2ccc(Cl)nc2c1, CSc1c[c]c2ccc(Cl)nc2c1 + [H], 473
- aminomethyl: CSc1ccc2ccc(CN)nc2c1, CSc1c[c]c2ccc(CN)nc2c1 + [H], 472
- methylthio: CSc1ccc2ccc(SC)nc2c1, CSc1c[c]c2ccc(SC)nc2c1 + [H], 472
- methoxy: COc1ccc2ccc(SC)cc2n1, COc1ccc2[c]cc(SC)cc2n1 + [H], 472
- vinyl: C=Cc1ccc2ccc(SC)cc2n1, C=Cc1ccc2[c]cc(SC)cc2n1 + [H], 472
- methylsulfonyl: CSc1ccc2ccc(S(C)(=O)=O)nc2c1, CSc1c[c]c2ccc(S(C)(=O)=O)nc2c1 + [H], 474
- phenyl: CSc1ccc2ccc(-c3ccccc3)nc2c1, CSc1c[c]c2ccc(-c3ccccc3)nc2c1 + [H], 472
- formyl: CSc1ccc2ccc(C=O)nc2c1, CSc1c[c]c2ccc(C=O)nc2c1 + [H], 473
- cyclopropyl: CSc1ccc2ccc(C3CC3)nc2c1, CSc1c[c]c2ccc(C3CC3)nc2c1 + [H], 472
- methyl: CSc1ccc2ccc(C)nc2c1, CSc1c[c]c2ccc(C)nc2c1 + [H], 472
- ethynyl: C#Cc1ccc2ccc(SC)cc2n1, C#Cc1ccc2[c]cc(SC)cc2n1 + [H], 472
- fluoro: CSc1ccc2ccc(F)nc2c1, CSc1c[c]c2ccc(F)nc2c1 + [H], 473
- carbamoyl: CSc1ccc2ccc(C(N)=O)nc2c1, CSc1c[c]c2ccc(C(N)=O)nc2c1 + [H], 473
- H: CSc1ccc2cccnc2c1, CSc1c[c]c2cccnc2c1 + [H], 472
- isopropyl: CSc1ccc2ccc(C(C)C)nc2c1, CSc1c[c]c2ccc(C(C)C)nc2c1 + [H], 472
- hydroxymethyl: CSc1ccc2ccc(CO)nc2c1, CSc1c[c]c2ccc(CO)nc2c1 + [H], 473

**Deprotonation enthalpy**

substituent: molecule, product, deprotonation enthalpy (kJ/mol)
- H: CC(=O)C(=O)CS(C)(=O)=O, CC(=O)C(=O)[CH-]S(C)(=O)=O, 1381
- cyclobutyl: CS(=O)(=O)CC(=O)C(=O)CC1CCC1, CS(=O)(=O)[CH-]C(=O)C(=O)CC1CCC1, 1383
- trifluoromethoxy: CS(=O)(=O)CC(=O)C(=O)COC(F)(F)F, CS(=O)(=O)[CH-]C(=O)C(=O)COC(F)(F)F, 1346
- isopropenyl: C=C(C)CC(=O)C(=O)CS(C)(=O)=O, C=C(C)CC(=O)C(=O)[CH-]S(C)(=O)=O, 1375
- carboxymethyl: CS(=O)(=O)CC(=O)C(=O)CCC(=O)O, CS(=O)(=O)[CH-]C(=O)C(=O)CCC(=O)O, 1332
- acetamido: CC(=O)NCC(=O)C(=O)CS(C)(=O)=O, CC(=O)NCC(=O)C(=O)[CH-]S(C)(=O)=O, 1357
- allyl: C=CCCC(=O)C(=O)CS(C)(=O)=O, C=CCCC(=O)C(=O)[CH-]S(C)(=O)=O, 1375
- tert-butyl: CC(C)(C)CC(=O)C(=O)CS(C)(=O)=O, CC(C)(C)CC(=O)C(=O)[CH-]S(C)(=O)=O, 1379

**Proton affinity**

substituent: molecule, product, proton affinity (kJ/mol)
- acetyl: CC(=O)c1nc(N(C)C)co1, CC(=O)c1[nH+]c(N(C)C)co1, 907
- acetoxy: CC(=O)Oc1nc(N(C)C)co1, CC(=O)Oc1[nH+]c(N(C)C)co1, 930
- acetamido: CC(=O)Nc1nc(N(C)C)co1, CC(=O)Nc1[nH+]c(N(C)C)co1, 953
- isopropyl: CC(C)c1nc(N(C)C)co1, CC(C)c1[nH+]c(N(C)C)co1, 938
- trifluoromethyl: CN(C)c1coc(C(F)(F)F)n1, CN(C)c1coc(C(F)(F)F)[nH+]1, 863
- aminomethyl: CN(C)c1coc(CN)n1, CN(C)c1coc(CN)[nH+]1, 946
- ethynyl: C#Cc1nc(N(C)C)co1, C#Cc1[nH+]c(N(C)C)co1, 908
- hydroxymethyl: CN(C)c1coc(CO)n1, CN(C)c1coc(CO)[nH+]1, 928
- chloro: CN(C)c1coc(Cl)n1, CN(C)c1coc(Cl)[nH+]1, 886
- formyl: CN(C)c1coc(C=O)n1, CN(C)c1coc(C=O)[nH+]1, 888
- carboxy: CN(C)c1coc(C(=O)O)n1, CN(C)c1coc(C(=O)O)[nH+]1, 893
- fluoro: CN(C)c1coc(F)n1, CN(C)c1coc(F)[nH+]1, 866
- carbamoyl: CN(C)c1coc(C(N)=O)n1, CN(C)c1coc(C(N)=O)[nH+]1, 907
- ethyl: CCc1nc(N(C)C)co1, CCc1[nH+]c(N(C)C)co1, 931
- dimethylamino: CN(C)c1coc(N(C)C)n1, CN(C)c1coc(N(C)C)[nH+]1, 964
- H: CN(C)c1cocn1, CN(C)c1coc[nH+]1, 900
- methoxy: COc1nc(N(C)C)co1, COc1[nH+]c(N(C)C)co1, 927
- benzyl: CN(C)c1coc(Cc2ccccc2)n1, CN(C)c1coc(Cc2ccccc2)[nH+]1, 948
- cyano: CN(C)c1coc(C#N)n1, CN(C)c1coc(C#N)[nH+]1, 848
- bromo: CN(C)c1coc(Br)n1, CN(C)c1coc(Br)[nH+]1, 892